## Reaction energies (computed, isolated molecules, 298.15 K, ±0.5 kcal/mol)

reaction: type, ΔH (kcal/mol)
CC(CO)C(N)=O -> C=C(C)C(N)=O + O: loss of water, 9.0
CC(CO)C(N)=O + C -> CCC(N)=O + CCO: exchange of groups with methane, 6.0
CC(CO)C1CO1 -> CC(C=O)C1CO1 + [H][H]: loss of hydrogen from the alcohol, 19.0
CC(CO)C1CO1 + C -> CC + OCCC1CO1: exchange of groups with methane, 4.4
CC(CO)CC(=O)O -> CC(C=O)CC(=O)O + [H][H]: loss of hydrogen from the alcohol, 17.6
CC(CO)CC(=O)O -> C=C(C)CC(=O)O + O: loss of water, 8.6
CC(CO)CC=O + CN -> CN=CCC(C)CO + O: imine formation with methylamine, -5.6
CC(CO)CC=O + C -> CCC=O + CCCO: exchange of groups with methane, 5.0
CC(CO)CCC(=O)O + CN -> CNC(=O)CCC(C)CO + O: condensation of the acid with methylamine, -6.0
CC(CO)CCC(=O)O -> CCC(C)CO + O=C=O: loss of carbon dioxide, -4.3
CC(CO)N(C)C -> CC(C=O)N(C)C + [H][H]: loss of hydrogen from the alcohol, 19.6
CC(CO)N(C)C + C -> CCN(C)C + CCO: exchange of groups with methane, 6.2
CC(CO)OC(F)(F)F -> CC(C=O)OC(F)(F)F + [H][H]: loss of hydrogen from the alcohol, 20.7
CC(CO)OC(F)(F)F + C -> CCO + CCOC(F)(F)F: exchange of groups with methane, 5.7
CC(CO)P(C)C -> C=C(C)P(C)C + O: loss of water, 7.3
CC(CO)P(C)C + ClCl -> CC(C(O)Cl)P(C)C + Cl: chlorination of a saturated carbon, -35.3